# Bond dissociation enthalpies of CS(=O)(=O)C1C(=O)NC(=O)C1c1ccco1 (calculated, gas phase, 298.15 K, some bonds left out, ±0.6 kcal/mol)

bond  radicals formed                             bond dissociation enthalpy (kcal/mol)
C-S   C[S](=O)=O + O=C1[CH]C(c2ccco2)C(=O)N1      65.6
C-S   [CH3] + O=C1NC(=O)C([S](=O)=O)C1c1ccco1     75.0
C-H   CS(=O)(=O)C1[C](c2ccco2)C(=O)NC1=O + [H]    78.2
C-H   CS(=O)(=O)[C]1C(=O)NC(=O)C1c1ccco1 + [H]    98.4
C-H   [CH2]S(=O)(=O)C1C(=O)NC(=O)C1c1ccco1 + [H]  104.7
C-C   CS(=O)(=O)C1[CH]C(=O)NC1=O + [c]1ccco1      106.5
C-H   CS(=O)(=O)C1C(=O)NC(=O)C1c1c[c]co1 + [H]    120.3
C-H   CS(=O)(=O)C1C(=O)NC(=O)C1c1cc[c]o1 + [H]    120.3
C-H   CS(=O)(=O)C1C(=O)NC(=O)C1c1[c]cco1 + [H]    120.9